## Isomers (computed, isolated molecules, 298.15 K, ±1.1 kJ/mol)

### C14H25BrNO2P

isomer	relative enthalpy (kJ/mol)
CC(=O)C[C@@H](CBr)C[P@@](C)N1CCC[C@@H](C(C)=O)C1	5
CC(=O)C[C@@H](CBr)C[P@@](C)N1CCC[C@H](C(C)=O)C1	2
CC(=O)C[C@@H](CBr)C[P@](C)N1CCC[C@H](C(C)=O)C1	1
CC(=O)C[C@@H](CBr)C[P@](C)N1CCC[C@@H](C(C)=O)C1	0

### C16H17NO

isomer	relative enthalpy (kJ/mol)
C=C[C@@H](C[C@H](C=C)[C@@H]1CO1)c1ccc(C#N)cc1	5
C=C[C@H](C[C@H](C=C)[C@H]1CO1)c1ccc(C#N)cc1	4
C=C[C@H](C[C@H](C=C)[C@@H]1CO1)c1ccc(C#N)cc1	2
C=C[C@@H](C[C@H](C=C)[C@H]1CO1)c1ccc(C#N)cc1	0

### C14H18O

isomer	relative enthalpy (kJ/mol)
O=C[C@@H]1CCC[C@@H](Cc2ccccc2)C1	1
O=C[C@@H]1CCC[C@H](Cc2ccccc2)C1	0

### C11H14O2

isomer	relative enthalpy (kJ/mol)
OCCCO/C=C\c1ccccc1	1
OCCCO/C=C/c1ccccc1	0

### C16H19F3O4

isomer	relative enthalpy (kJ/mol)
C#C[C@@]1(C(C)=O)[C@@H](O)[C@@H](C(F)(F)F)[C@H]2CCCC[C@]21C(=O)OC	18
C#C[C@@]1(C(C)=O)[C@@H](O)[C@H](C(F)(F)F)[C@H]2CCCC[C@@]21C(=O)OC	6
C#C[C@@]1(C(C)=O)[C@@H](O)[C@@H](C(F)(F)F)[C@@H]2CCCC[C@]21C(=O)OC	3
C#C[C@@]1(C(C)=O)[C@@H](O)[C@H](C(F)(F)F)[C@H]2CCCC[C@]21C(=O)OC	0

### C14H26N4S

isomer	relative enthalpy (kJ/mol)
C#C[C@@H]1CCN(C(C)(C)CNN)[C@@H]2CSNCC[C@@H]12	22
C#C[C@@H]1CCN(C(C)(C)CNN)[C@H]2CSNCC[C@H]12	6
C#C[C@@H]1CCN(C(C)(C)CNN)[C@@H]2CSNCC[C@H]12	2
C#C[C@@H]1CCN(C(C)(C)CNN)[C@H]2CSNCC[C@@H]12	0

### C5H6N2O4

isomer	relative enthalpy (kJ/mol)
NC(=O)[C@@H]1C(=O)N[C@H]1C(=O)O	3
NC(=O)[C@@H]1C(=O)N[C@@H]1C(=O)O	0

### C6H11NO2

isomer	relative enthalpy (kJ/mol)
NC[C@@H]1C[C@@H](C=O)CO1	6
NC[C@@H]1C[C@H](C=O)CO1	0